## Computed reaction thermochemistry (gas phase, 298.15 K, from a machine-learned potential, ±3 kJ/mol)

| reaction | type | ΔH (kJ/mol) | Gibbs energy of reaction (kJ/mol) |
| --- | --- | --- | --- |
| CSc1nsc(N)n1 + OO -> CS(=O)c1nsc(N)n1 + O | oxidation of the sulfur atom with hydrogen peroxide | -181 | -175 |
| CSc1nsnc1NO + ClCl -> ONc1nsnc1SCCl + Cl | chlorination of a saturated carbon | -107 | -103 |
| CSc1occc1Br + ClCl -> CSc1oc(Cl)cc1Br + Cl | chlorination of the aromatic ring | -109 | -107 |